## Computed bond dissociation enthalpy by substituent (gas phase, 298.15 K, from a machine-learned potential, ±2 kJ/mol)

{"substituent": "cyclopropyl", "molecule": "FCCCCCC1CC1", "product": "FCCC[CH]CC1CC1 + [H]", "bond_dissociation_enthalpy_kj_per_mol": 416}
{"substituent": "methoxy", "molecule": "COCCCCCF", "product": "COC[CH]CCCF + [H]", "bond_dissociation_enthalpy_kj_per_mol": 418}
{"substituent": "methylsulfonyl", "molecule": "CS(=O)(=O)CCCCCF", "product": "CS(=O)(=O)C[CH]CCCF + [H]", "bond_dissociation_enthalpy_kj_per_mol": 407}
{"substituent": "ethyl", "molecule": "CCCCCCCF", "product": "CCC[CH]CCCF + [H]", "bond_dissociation_enthalpy_kj_per_mol": 413}
{"substituent": "acetoxy", "molecule": "CC(=O)OCCCCCF", "product": "CC(=O)OC[CH]CCCF + [H]", "bond_dissociation_enthalpy_kj_per_mol": 416}
{"substituent": "nitro", "molecule": "O=[N+]([O-])CCCCCF", "product": "O=[N+]([O-])C[CH]CCCF + [H]", "bond_dissociation_enthalpy_kj_per_mol": 416}
{"substituent": "vinyl", "molecule": "C=CCCCCCF", "product": "C=CC[CH]CCCF + [H]", "bond_dissociation_enthalpy_kj_per_mol": 416}
{"substituent": "dimethylamino", "molecule": "CN(C)CCCCCF", "product": "CN(C)C[CH]CCCF + [H]", "bond_dissociation_enthalpy_kj_per_mol": 412}
{"substituent": "trifluoromethyl", "molecule": "FCCCCCC(F)(F)F", "product": "FCCC[CH]CC(F)(F)F + [H]", "bond_dissociation_enthalpy_kj_per_mol": 417}
{"substituent": "bromo", "molecule": "FCCCCCBr", "product": "FCCC[CH]CBr + [H]", "bond_dissociation_enthalpy_kj_per_mol": 401}
{"substituent": "isopropyl", "molecule": "CC(C)CCCCCF", "product": "CC(C)C[CH]CCCF + [H]", "bond_dissociation_enthalpy_kj_per_mol": 412}
{"substituent": "carbamoyl", "molecule": "NC(=O)CCCCCF", "product": "NC(=O)C[CH]CCCF + [H]", "bond_dissociation_enthalpy_kj_per_mol": 407}
{"substituent": "methoxycarbonyl", "molecule": "COC(=O)CCCCCF", "product": "COC(=O)C[CH]CCCF + [H]", "bond_dissociation_enthalpy_kj_per_mol": 414}
{"substituent": "H", "molecule": "CCCCCF", "product": "C[CH]CCCF + [H]", "bond_dissociation_enthalpy_kj_per_mol": 413}
{"substituent": "methyl", "molecule": "CCCCCCF", "product": "CC[CH]CCCF + [H]", "bond_dissociation_enthalpy_kj_per_mol": 414}
{"substituent": "benzyl", "molecule": "FCCCCCCc1ccccc1", "product": "FCCC[CH]CCc1ccccc1 + [H]", "bond_dissociation_enthalpy_kj_per_mol": 410}
{"substituent": "amino", "molecule": "NCCCCCF", "product": "NC[CH]CCCF + [H]", "bond_dissociation_enthalpy_kj_per_mol": 414}
{"substituent": "hydroxy", "molecule": "OCCCCCF", "product": "OC[CH]CCCF + [H]", "bond_dissociation_enthalpy_kj_per_mol": 415}
{"substituent": "acetamido", "molecule": "CC(=O)NCCCCCF", "product": "CC(=O)NC[CH]CCCF + [H]", "bond_dissociation_enthalpy_kj_per_mol": 412}
{"substituent": "acetyl", "molecule": "CC(=O)CCCCCF", "product": "CC(=O)C[CH]CCCF + [H]", "bond_dissociation_enthalpy_kj_per_mol": 417}
{"substituent": "methylthio", "molecule": "CSCCCCCF", "product": "CSC[CH]CCCF + [H]", "bond_dissociation_enthalpy_kj_per_mol": 408}
{"substituent": "carboxy", "molecule": "O=C(O)CCCCCF", "product": "O=C(O)C[CH]CCCF + [H]", "bond_dissociation_enthalpy_kj_per_mol": 411}
{"substituent": "fluoro", "molecule": "FCCCCCF", "product": "FC[CH]CCCF + [H]", "bond_dissociation_enthalpy_kj_per_mol": 417}
{"substituent": "tert-butyl", "molecule": "CC(C)(C)CCCCCF", "product": "CC(C)(C)C[CH]CCCF + [H]", "bond_dissociation_enthalpy_kj_per_mol": 408}
{"substituent": "formyl", "molecule": "O=CCCCCCF", "product": "O=CC[CH]CCCF + [H]", "bond_dissociation_enthalpy_kj_per_mol": 415}
{"substituent": "chloro", "molecule": "FCCCCCCl", "product": "FCCC[CH]CCl + [H]", "bond_dissociation_enthalpy_kj_per_mol": 410}
{"substituent": "cyano", "molecule": "N#CCCCCCF", "product": "N#CC[CH]CCCF + [H]", "bond_dissociation_enthalpy_kj_per_mol": 420}
{"substituent": "aminomethyl", "molecule": "NCCCCCCF", "product": "NCC[CH]CCCF + [H]", "bond_dissociation_enthalpy_kj_per_mol": 412}
{"substituent": "hydroxymethyl", "molecule": "OCCCCCCF", "product": "OCC[CH]CCCF + [H]", "bond_dissociation_enthalpy_kj_per_mol": 413}
{"substituent": "phenyl", "molecule": "FCCCCCc1ccccc1", "product": "FCCC[CH]Cc1ccccc1 + [H]", "bond_dissociation_enthalpy_kj_per_mol": 416}
{"substituent": "ethynyl", "molecule": "C#CCCCCCF", "product": "C#CC[CH]CCCF + [H]", "bond_dissociation_enthalpy_kj_per_mol": 419}
{"substituent": "mercapto", "molecule": "FCCCCCS", "product": "FCCC[CH]CS + [H]", "bond_dissociation_enthalpy_kj_per_mol": 409}

{"substituent": "dimethylphosphino", "molecule": "C=C(C)COCP(C)C", "product": "[CH2]C(=C)C + CP(C)C[O]", "bond_dissociation_enthalpy_kj_per_mol": 273}
{"substituent": "tert-butyl", "molecule": "C=C(C)COCC(C)(C)C", "product": "[CH2]C(=C)C + CC(C)(C)C[O]", "bond_dissociation_enthalpy_kj_per_mol": 302}
{"substituent": "dihydroxyboryl", "molecule": "C=C(C)COCB(O)O", "product": "[CH2]C(=C)C + [O]CB(O)O", "bond_dissociation_enthalpy_kj_per_mol": 295}
{"substituent": "acetamido", "molecule": "C=C(C)COCNC(C)=O", "product": "[CH2]C(=C)C + CC(=O)NC[O]", "bond_dissociation_enthalpy_kj_per_mol": 306}
{"substituent": "methoxy", "molecule": "C=C(C)COCOC", "product": "[CH2]C(=C)C + COC[O]", "bond_dissociation_enthalpy_kj_per_mol": 300}
{"substituent": "H", "molecule": "C=C(C)COC", "product": "[CH2]C(=C)C + C[O]", "bond_dissociation_enthalpy_kj_per_mol": 302}